Proton affinities of O=c1cc(C2CO2)[nH]c(=O)[nH]1 (computed, gas phase, 298.15 K, from a machine-learned potential, ±2 kJ/mol)

ion formed: atom | proton affinity (kJ/mol)
O=c1cc(C2C[OH+]2)[nH]c(=O)[nH]1: O | 723